Distorted molecules: computed positions (Å) and forces (kJ/mol/Å, ±0.9); atoms in the order of the SMILES, hydrogens last

NCc1ccc(C(N)=O)s1

Energy above the relaxed shape: 74.9 kJ/mol

N1: at (0.640, 0.786, -2.907); force (-185.4, 73.4, 30.0)
C2: at (1.246, -0.235, -2.185); force (313.1, -88.5, 150.8)
C3: at (0.621, -0.433, -0.867); force (-49.0, -158.2, 149.4)
C4: at (0.457, -1.596, -0.100); force (-30.6, 124.8, -49.0)
C5: at (-0.195, -1.333, 1.146); force (62.8, -175.9, 30.8)
C6: at (-0.511, -0.045, 1.396); force (218.7, -46.2, -425.0)
C7: at (-1.108, 0.411, 2.563); force (-127.1, 527.6, -78.3)
N8: at (-1.424, 1.784, 2.539); force (62.6, -22.1, -104.7)
O9: at (-1.388, -0.236, 3.493); force (-66.7, -270.5, 320.2)
S10: at (0.019, 0.901, -0.048); force (-96.2, 84.3, 167.1)
H11: at (1.106, 0.880, -3.751); force (94.8, 53.3, -183.3)
H12: at (-0.276, 0.455, -3.132); force (-81.5, 25.9, -29.8)
H13: at (2.307, 0.127, -2.003); force (-84.5, -62.6, -6.8)
H14: at (1.342, -1.217, -2.646); force (-9.8, -16.6, -32.7)
H15: at (0.742, -2.559, -0.478); force (7.0, -23.8, 12.3)
H16: at (-0.370, -2.089, 1.929); force (1.3, 33.7, -63.2)
H17: at (-1.926, 2.182, 3.290); force (-35.6, 1.8, 70.2)
H18: at (-1.342, 2.375, 1.714); force (6.4, -60.4, 41.9)

Bond to hydrogen, length, relaxed length, force on H away from its neighbour:
N1–H11 0.969 1.010 210.5
N1–H12 1.000 1.013 72.8
C2–H13 1.136 1.092 -100.0
C2–H14 1.089 1.095 27.9
C4–H15 1.073 1.079 18.9
C5–H16 1.102 1.078 -68.2
N8–H17 0.987 1.004 72.2
N8–H18 1.018 1.002 -68.5

ClC/C=N/Cc1ccncc1

Energy above the relaxed shape: 1028.4 kJ/mol

Cl1: at (1.794, -1.076, 4.759); force (-207.3, 123.8, -123.2)
C2: at (0.434, -0.142, 3.646); force (1047.7, -56.9, -375.9)
C3: at (1.018, -0.355, 2.086); force (-362.4, -109.7, 491.4)
N4: at (0.158, -0.738, 1.292); force (-120.4, -35.6, -229.6)
C5: at (0.680, -1.024, 0.005); force (-913.2, -344.9, -269.9)
C6: at (-0.171, -0.104, -1.267); force (-902.1, -968.0, 1442.2)
C7: at (0.505, 0.418, -2.023); force (1019.7, 1100.1, -1418.7)
C8: at (-0.320, 1.477, -3.063); force (295.8, -632.3, 647.1)
N9: at (-1.474, 1.373, -2.800); force (-685.9, 326.1, -374.7)
C10: at (-2.277, 0.625, -1.945); force (-593.4, 1042.6, -1211.1)
C11: at (-1.686, 0.010, -1.199); force (1084.1, -1262.5, 1612.4)
H12: at (-0.466, -0.401, 3.785); force (-620.3, -209.0, 110.9)
H13: at (0.737, 0.832, 3.573); force (0.4, 271.8, 177.6)
H14: at (1.973, -0.440, 1.780); force (370.4, 52.1, 13.1)
H15: at (1.554, -0.905, -0.375); force (615.0, 125.1, -86.5)
H16: at (0.426, -2.238, -0.274); force (39.0, 311.6, 84.5)
H17: at (1.565, 0.616, -2.263); force (-35.3, -109.2, 96.0)
H18: at (0.348, 1.758, -3.720); force (206.6, 272.6, -373.0)
H19: at (-3.267, 0.793, -2.094); force (-259.8, 29.1, -6.2)
H20: at (-2.055, -0.532, -0.231); force (21.5, 73.5, -206.4)

Bond to hydrogen, length, relaxed length, force on H away from its neighbour:
C2–H12 0.947 1.084 663.1
C2–H13 1.023 1.087 246.3
C3–H14 1.006 1.095 343.1
C5–H15 0.960 1.095 609.4
C5–H16 1.271 1.092 -323.9
C7–H17 1.105 1.082 -74.3
C8–H18 0.978 1.083 469.9
C10–H19 1.015 1.082 259.1
C11–H20 1.169 1.081 -211.7

C/C(=C/C#N)C1CC1

Energy above the relaxed shape: 20.9 kJ/mol

C1: at (-1.333, 1.100, 1.134); force (-27.6, -69.8, 58.1)
C2: at (-0.069, 0.593, 0.538); force (33.9, -14.3, 45.0)
C3: at (1.061, 0.607, 1.264); force (145.7, -0.4, -2.5)
C4: at (2.378, 0.193, 0.734); force (-325.0, 95.0, 112.2)
N5: at (3.408, -0.094, 0.339); force (197.8, -57.0, -70.1)
C6: at (-0.166, 0.102, -0.849); force (11.7, -164.4, 70.1)
C7: at (-0.871, -1.238, -1.113); force (-81.9, 4.3, 12.3)
C8: at (0.599, -1.094, -1.332); force (-105.2, 45.0, -59.6)
H9: at (-2.096, 0.300, 1.159); force (28.8, 36.7, -16.2)
H10: at (-1.700, 1.906, 0.536); force (-43.4, 52.2, -38.0)
H11: at (-1.200, 1.448, 2.154); force (8.1, 7.6, 1.3)
H12: at (1.118, 1.027, 2.283); force (-24.4, -36.9, -64.1)
H13: at (-0.387, 0.847, -1.551); force (-20.0, 89.3, -90.2)
H14: at (-1.173, -1.822, -0.233); force (10.9, 37.3, -41.3)
H15: at (-1.584, -1.300, -1.964); force (77.7, 7.8, 68.2)
H16: at (1.238, -1.625, -0.705); force (79.7, -51.5, 109.1)
H17: at (0.927, -1.099, -2.332); force (33.3, 19.1, -94.4)

Bond to hydrogen, length, relaxed length, force on H away from its neighbour:
C1–H9 1.106 1.090 -46.8
C1–H10 1.069 1.091 75.5
C1–H11 1.086 1.088 4.6
C3–H12 1.104 1.081 -74.5
C6–H13 1.047 1.084 128.2
C7–H14 1.098 1.080 -55.9
C7–H15 1.112 1.078 -102.5
C8–H16 1.041 1.078 140.9
C8–H17 1.052 1.079 100.0

O=C(/C=C/[C@@H](O)OC(F)(F)F)CO

Energy above the relaxed shape: 28.2 kJ/mol

O1: at (1.740, -0.287, -2.278); force (0.2, -2.0, 0.7)
C2: at (1.090, 0.669, -1.904); force (1.0, 2.4, -4.1)
C3: at (0.369, 0.706, -0.610); force (-2.1, 1.2, 1.7)
C4: at (0.325, -0.373, 0.168); force (0.8, -5.0, -0.7)
C5: at (-0.383, -0.419, 1.478); force (6.4, 13.8, 6.1)
O6: at (-1.071, 0.758, 1.695); force (0.4, -5.1, -1.1)
O7: at (-1.288, -1.544, 1.395); force (-45.1, -57.9, 23.2)
C8: at (-1.535, -2.158, 2.559); force (-156.6, -141.5, -25.5)
F9: at (-0.462, -2.785, 3.048); force (-60.4, -7.8, -20.0)
F10: at (-2.587, -3.132, 2.363); force (270.8, 250.3, 50.4)
F11: at (-1.929, -1.294, 3.516); force (-14.7, -51.9, -33.5)
C12: at (0.985, 1.894, -2.779); force (1.3, 1.8, 1.4)
O13: at (1.691, 1.734, -3.971); force (-1.2, -0.8, 2.2)
H14: at (-0.135, 1.619, -0.323); force (-0.2, 0.6, -0.1)
H15: at (0.826, -1.283, -0.139); force (-1.1, 0.8, 0.3)
H16: at (0.324, -0.629, 2.285); force (0.4, 0.2, 0.5)
H17: at (-1.422, 0.750, 2.588); force (0.1, 2.0, 0.4)
H18: at (1.365, 2.751, -2.210); force (-0.9, -1.6, -0.8)
H19: at (-0.077, 2.084, -2.972); force (0.5, -0.2, -0.4)
H20: at (2.076, 0.848, -3.927); force (0.5, 0.5, -0.8)

Bond to hydrogen, length, relaxed length, force on H away from its neighbour:
C3–H14 1.082 1.082 0.6
C4–H15 1.083 1.083 -1.3
C5–H16 1.093 1.093 0.6
O6–H17 0.960 0.960 0.3
C12–H18 1.097 1.097 -2.0
C12–H19 1.096 1.096 -0.4
O13–H20 0.967 0.967 -0.3

Nc1ccc([SiH2]OCO)cc1

Energy above the relaxed shape: 35.4 kJ/mol

N1: at (0.273, -2.779, -2.747); force (-126.1, 0.1, 95.8)
C2: at (0.096, -1.933, -1.623); force (108.5, -18.4, -70.8)
C3: at (-1.046, -2.011, -0.835); force (-69.1, -35.8, 85.8)
C4: at (-1.111, -1.263, 0.352); force (-72.9, -14.8, -53.0)
C5: at (-0.087, -0.375, 0.725); force (-194.4, -24.7, 67.0)
Si6: at (-0.290, 0.716, 2.177); force (90.8, -108.3, 176.6)
O7: at (-0.823, 2.212, 1.899); force (-17.0, 134.2, -173.0)
C8: at (-0.332, 2.927, 0.749); force (85.1, 111.5, 207.0)
O9: at (1.087, 3.069, 0.811); force (-34.6, 32.9, 72.6)
C10: at (0.982, -0.284, -0.090); force (318.9, 34.6, -164.9)
C11: at (1.142, -1.070, -1.250); force (-33.9, 30.5, 8.8)
H12: at (-0.619, -3.049, -3.151); force (31.3, -2.9, 6.0)
H13: at (0.863, -2.402, -3.445); force (54.6, 36.7, -52.9)
H14: at (-1.861, -2.722, -1.098); force (66.2, 66.6, 18.4)
H15: at (-2.027, -1.304, 0.957); force (42.6, -14.6, -22.4)
H16: at (-1.252, 0.133, 3.137); force (-10.9, -0.3, -20.6)
H17: at (1.005, 0.807, 2.947); force (-28.2, -4.9, -41.3)
H18: at (-0.490, 2.434, -0.177); force (-49.9, -52.8, -60.5)
H19: at (-0.793, 3.927, 0.818); force (-3.5, -55.0, -29.2)
H20: at (1.301, 3.592, 1.615); force (-27.1, -54.3, -81.1)
H21: at (1.815, 0.413, 0.174); force (-73.5, -56.3, -27.7)
H22: at (2.031, -0.985, -1.904); force (-56.6, -3.7, 59.6)

Bond to hydrogen, length, relaxed length, force on H away from its neighbour:
N1–H12 1.016 1.005 -29.1
N1–H13 0.989 1.005 83.9
C3–H14 1.113 1.082 -95.4
C4–H15 1.099 1.083 -47.3
Si6–H16 1.479 1.472 -6.2
Si6–H17 1.509 1.476 -45.6
C8–H18 1.061 1.090 84.8
C8–H19 1.103 1.090 -50.2
O9–H20 0.983 0.960 -101.2
C10–H21 1.118 1.083 -96.4
C11–H22 1.107 1.083 -81.0

O=C(O)C/C=N/OC(=O)CCC(=O)O

Energy above the relaxed shape: 157.2 kJ/mol

O1: at (-3.274, -0.300, -3.398); force (-113.5, 35.2, -10.5)
C2: at (-3.984, 0.036, -2.472); force (275.2, -61.5, 121.3)
O3: at (-5.207, 0.492, -2.516); force (-116.5, 41.6, -308.5)
C4: at (-3.415, -0.027, -1.034); force (-142.3, 101.8, -105.9)
C5: at (-2.033, -0.450, -1.087); force (406.3, -26.9, 332.7)
N6: at (-1.173, 0.210, -0.281); force (-111.0, -124.8, -241.9)
O7: at (0.177, -0.423, -0.364); force (-198.7, 44.0, -0.4)
C8: at (1.102, 0.270, 0.311); force (-264.6, 574.0, 318.5)
O9: at (0.927, 1.414, 0.933); force (63.3, -526.1, -298.2)
C10: at (2.346, -0.424, 0.247); force (278.7, -132.6, -193.7)
C11: at (3.417, 0.204, 1.082); force (13.5, 119.5, 112.5)
C12: at (3.029, 0.008, 2.530); force (331.5, 143.0, 42.6)
O13: at (2.252, -0.766, 2.933); force (-206.1, -149.2, 76.6)
O14: at (3.870, 0.714, 3.391); force (65.6, 92.5, -567.3)
H15: at (-5.387, 0.553, -3.532); force (5.7, -10.6, 235.6)
H16: at (-4.052, -0.708, -0.484); force (-1.6, -18.6, 34.0)
H17: at (-3.470, 0.967, -0.579); force (-17.3, -19.0, -0.1)
H18: at (-1.729, -1.452, -1.422); force (-14.2, 65.7, -51.6)
H19: at (2.251, -1.526, 0.443); force (-5.7, 107.8, -21.7)
H20: at (2.700, -0.284, -0.821); force (-47.7, -52.3, 81.3)
H21: at (3.525, 1.298, 0.934); force (-31.9, -60.8, -14.7)
H22: at (4.424, -0.191, 0.913); force (-31.3, -28.2, 8.6)
H23: at (3.670, 0.543, 4.238); force (-137.2, -114.5, 451.0)

Bond to hydrogen, length, relaxed length, force on H away from its neighbour:
O3–H15 1.034 0.965 -233.2
C4–H16 1.083 1.093 29.9
C4–H17 1.095 1.088 -16.4
C5–H18 1.099 1.085 -48.1
C10–H19 1.123 1.088 -109.1
C10–H20 1.134 1.090 -97.9
C11–H21 1.109 1.088 -61.1
C11–H22 1.095 1.091 -19.9
O14–H23 0.887 0.965 483.7